Isomers, calculated (isolated molecules, 298.15 K, ±0.2 kcal/mol)

**C5H13ClN4O**

isomer: ΔH relative to the lowest isomer listed (kcal/mol)
NN[C@]1(C[C@@H](O)Cl)CNCN1: 0.0
NN[C@]1(C[C@H](O)Cl)CNCN1: 3.0

**C7H14BrN**

CN(C)[C@H]1CCC[C@@H]1Br: 16.7
NC[C@H]1CCC[C@@H](Br)C1: 0.0

**C5H10FN3O2**

CN[C@]1([N+](=O)[O-])CC[C@H](F)N1: 0.5
CN[C@]1([N+](=O)[O-])CC[C@@H](F)N1: 0.0